Bond lengths and angles, calculated (isolated molecules, atoms numbered as in the SMILES, hydrogens last)

C=C[C@@H](C=O)N/C=C/Cl:

bond,length (Å)
C1=C2,1.329
C2-C3,1.510
C3-C4,1.516
C4=O5,1.205
C3-N6,1.431
N6-C7,1.382
C7=C8,1.337
C8-Cl9,1.729

angle,value (degrees)
C1-C2-C3,123.9
C2-C3-C4,108.7
C2-C3-N6,114.8
C4-C3-N6,109.1
C3-C4-O5,123.2
C3-N6-C7,120.2
N6-C7-C8,125.4
C7-C8-Cl9,120.7

C=C[C@@H](C=O)N/C=C/P(C)C:

bond,length (Å)
C1=C2,1.329
C2-C3,1.511
C3-C4,1.515
C4=O5,1.205
C3-N6,1.429
N6-C7,1.374
C7=C8,1.346
C8-P9,1.798
P9-C10,1.840
P9-C11,1.840

angle,value (degrees)
C1-C2-C3,123.9
C2-C3-C4,108.3
C2-C3-N6,114.9
C4-C3-N6,109.1
C3-C4-O5,123.4
C3-N6-C7,121.3
N6-C7-C8,126.7
C7-C8-P9,119.9
C8-P9-C10,100.0
C8-P9-C11,100.2
C10-P9-C11,98.0

C=C[C@@H](C=O)N/C=C\P(C)C:

bond,length (Å)
C1=C2,1.331
C2-C3,1.503
C3-C4,1.516
C4=O5,1.204
C3-N6,1.438
N6-C7,1.377
C7=C8,1.347
C8-P9,1.803
P9-C10,1.839
P9-C11,1.837

angle,value (degrees)
C1-C2-C3,123.7
C2-C3-C4,109.4
C2-C3-N6,112.1
C4-C3-N6,109.3
C3-C4-O5,123.7
C3-N6-C7,119.2
N6-C7-C8,126.4
C7-C8-P9,122.9
C8-P9-C10,100.5
C8-P9-C11,99.4
C10-P9-C11,98.7

C=C[C@@H](C=O)N/C=C/c1ccc(C#N)cc1:

bond,length (Å)
C1=C2,1.331
C2-C3,1.507
C3-C4,1.519
C4=O5,1.205
C3-N6,1.431
N6-C7,1.371
C7=C8,1.348
C8-C9,1.458
C9:C10,1.404
C10:C11,1.383
C11:C12,1.398
C12-C13,1.432
C13#N14,1.159
C12:C15,1.395
C15:C16,1.385
C16:C9,1.401

angle,value (degrees)
C1-C2-C3,123.5
C2-C3-C4,108.6
C2-C3-N6,113.5
C4-C3-N6,108.6
C3-C4-O5,123.4
C3-N6-C7,121.7
N6-C7-C8,126.0
C7-C8-C9,124.6
C8-C9-C10,123.7
C8-C9-C16,118.7
C10-C9-C16,117.7
C9-C10-C11,121.2
C10-C11-C12,120.2
C11-C12-C13,120.2

C=C[C@@H](C=O)N/C=C/c1ccc(C(F)(F)F)cc1:

bond,length (Å)
C1=C2,1.331
C2-C3,1.507
C3-C4,1.519
C4=O5,1.205
C3-N6,1.431
N6-C7,1.373
C7=C8,1.347
C8-C9,1.461
C9:C10,1.402
C10:C11,1.385
C11:C12,1.392
C12-C13,1.496
C13-F14,1.338
C13-F15,1.339
C13-F16,1.344
C12:C17,1.390
C17:C18,1.387
C18:C9,1.401

angle,value (degrees)
C1-C2-C3,123.6
C2-C3-C4,108.7
C2-C3-N6,113.5
C4-C3-N6,108.6
C3-C4-O5,123.4
C3-N6-C7,121.6
N6-C7-C8,126.3
C7-C8-C9,124.1
C8-C9-C10,123.4
C8-C9-C18,119.0
C10-C9-C18,117.7
C9-C10-C11,121.2
C10-C11-C12,120.1
C11-C12-C13,120.3